**Electron affinities of radicals (computed, gas phase, 298.15 K, machine-learned potential, ±0.5 kcal/mol)**

radical: anion | electron affinity (kcal/mol)
- COC(=O)[C]1C=CCC1: COC(=O)[C-]1C=CCC1 | 30.3
- COC(=O)[C]1CCC=C1C: COC(=O)[C-]1CCC=C1C | 30.4